## Conformers of CS[C@H]1C[C@H]([N+](=O)[O-])C[C@@H]1S(C)(=O)=O, calculated (gas phase, atoms numbered as in the SMILES, hydrogens last, ±0.1 kcal/mol)

{"conformer": "1", "shape": "C1-S2-C3-C4 172°; C4-C5-N6-O7 25°; C9-C10-S11-C12 61°", "delta_e_kcal_per_mol": 0.00}
{"conformer": "2", "shape": "C1-S2-C3-C4 174°; C4-C5-N6-O7 119°; C9-C10-S11-C12 -64°", "delta_e_kcal_per_mol": 0.13}
{"conformer": "3", "shape": "C1-S2-C3-C4 72°; C4-C5-N6-O7 124°; C9-C10-S11-C12 173°", "delta_e_kcal_per_mol": 0.17}
{"conformer": "4", "shape": "C1-S2-C3-C4 72°; C4-C5-N6-O7 34°; C9-C10-S11-C12 71°", "delta_e_kcal_per_mol": 0.90}
{"conformer": "5", "shape": "C1-S2-C3-C4 -56°; C4-C5-N6-O7 -59°; C9-C10-S11-C12 175°", "delta_e_kcal_per_mol": 1.15}